# Tautomers (computed, gas phase, 298.15 K, ±2 kJ/mol)

tautomer A	tautomer B	ΔH (A to B) (kJ/mol)	ΔG (A to B) (kJ/mol)	B at equilibrium (%)
C[Si](C)(C)NCC(=O)O	C[Si](C)(C)NC=C(O)O	88	88	<1
CC(=O)C1CC(CN)C(=O)O1	CC(O)=C1CC(CN)C(=O)O1	36	36	<1
CC(=O)C1CC(CN)C(=O)O1	CC(=O)C1CC(CN)=C(O)O1	88	90	<1
CC(=O)C1CC(CN)C(=O)O1	CC(O)=C1CC(CN)=C(O)O1	122	123	<1
CC(=O)C1CC(CN)C(=O)O1	C=C(O)C1CC(CN)C(=O)O1	49	51	<1
O=CCC(=O)C(=O)CCCO	O=CCC(=O)C(O)=CCCO	15	16	<1
O=CCC(=O)C(=O)CCCO	O=C(C=CO)C(O)C=CCO	35	36	<1
O=CCC(=O)C(=O)CCCO	O=C(C=CCO)C(O)C=CO	77	74	<1
O=CCC(=O)C(=O)CCCO	O=C(C=CO)C(O)=CCCO	-3	-2	69
O=C(O)C1CC1C(F)F	OC(O)=C1CC1C(F)F	153	150	<1
O=CCC([SiH3])Cc1ccc([N+](=O)[O-])cc1	O=[N+]([O-])c1ccc(CC([SiH3])C=CO)cc1	30	29	<1
C=CC1CC(NC(C)=O)CCC1=O	C=CC1CC(N=C(C)O)CCC1=O	57	62	<1
C=CC1CC(NC(C)=O)CCC1=O	C=CC1CC(NC(=C)O)CCC1=O	105	110	<1
C=CC1CC(NC(C)=O)CCC1=O	C=CC1CC(NC(C)=O)CC=C1O	34	36	<1
C=CC1CC(NC(C)=O)CCC1=O	C=CC1=C(O)CCC(NC(C)=O)C1	15	17	<1